# Enthalpies of homolysis (computed, gas phase, 298.15 K, some bonds left out, machine-learned potential, ±0.5 kcal/mol)

## CP(C)NC(=O)NF

bond: radicals formed; enthalpy of homolysis (kcal/mol)
F-N: CP(C)NC([NH])=O + fluorine atom, [F]; 71.1
C-P: methyl radical, [CH3] + C[P]NC(=O)NF; 75.3
C-N: CP(C)N[C]=O + [NH]F; 79.4
N-P: C[P]C + [NH]C(=O)NF; 92.1
N-H: CP(C)NC(=O)[N]F + hydrogen atom, [H]; 93.3
N-H: CP(C)[N]C(=O)NF + hydrogen atom, [H]; 94.0
C-H: [CH2]P(C)NC(=O)NF + hydrogen atom, [H]; 99.3

## O=Cc1ncc(F)cn1

C-H: O=[C]c1ncc(F)cn1 + hydrogen atom, [H]; 92.1
C-C: formyl radical, [CH]=O + Fc1cn[c]nc1; 92.3
C-H: O=Cc1n[c]c(F)cn1 + hydrogen atom, [H]; 107.6
C-F: O=Cc1nc[c]cn1 + fluorine atom, [F]; 125.1

## O=C(O)n1nnnc1F

C-N: O=[C]O + FC1=NN=N[N]1; 91.1
C-O: O=[C]n1nnnc1F + hydroxyl radical, [OH]; 111.9
O-H: [O]C(=O)n1nnnc1F + hydrogen atom, [H]; 114.5
C-F: O=C(O)n1[c]nnn1 + fluorine atom, [F]; 128.3